# Calculated conformers of C[C@@]1(S(C)(=O)=O)CCC[C@@H](C#N)[C@@H]1N (gas phase, atoms numbered as in the SMILES, hydrogens last, from a machine-learned potential, ±0.1 kcal/mol)

conformer: shape | energy above the lowest (kcal/mol)
1: C1-C2-S3-C4 -34°; C10-C13-N14-H29 74°; C1 on C2 equatorial; S3 on C2 axial; C11 on C10 equatorial; N14 on C13 equatorial | 0.00
2: C1-C2-S3-C4 -49°; C10-C13-N14-H29 45°; C1 on C2 equatorial; S3 on C2 axial; C11 on C10 equatorial; N14 on C13 equatorial | 1.75
3: C1-C2-S3-C4 51°; C10-C13-N14-H29 -66°; C1 on C2 equatorial; S3 on C2 axial; C11 on C10 equatorial; N14 on C13 equatorial; hydrogen bond N14-H···O5 2.13 Å | 2.73
4: C1-C2-S3-C4 -40°; C10-C13-N14-H29 71° | 3.94
5: C1-C2-S3-C4 79°; C10-C13-N14-H29 174°; C1 on C2 equatorial; S3 on C2 axial; C11 on C10 equatorial; N14 on C13 equatorial | 4.55